Computed reaction enthalpies from bond strengths (gas phase, 298.15 K, bond dissociation enthalpies in kcal/mol, from a machine-learned potential, ±0.5 kcal/mol)

CCC=Cc1ccncc1 + BrBr (bromine) -> Brc1ccncc1 + CCC=CBr: ΔH 0.4 kcal/mol
  broken: C-C in CCC=Cc1ccncc1 116.7, Br-Br in BrBr (bromine) 46.0
  formed: C-Br in Brc1ccncc1 81.0, C-Br in CCC=CBr 81.3